**Calculated deprotonation enthalpies (isolated molecules, 298.15 K, ±2 kJ/mol)**

**CC(C)(C)c1ccc2nc(O)[nH]c2c1**

ion formed	atom	deprotonation enthalpy (kJ/mol)
CC(C)(C)c1ccc2nc([O-])[nH]c2c1	O	1392
CC(C)(C)c1ccc2nc(O)[n-]c2c1	N	1417

**N#CCC=CN**

ion formed	atom	deprotonation enthalpy (kJ/mol)
N#C[CH-]C=CN	C	1504
N#CCC=C[NH-]	N	1514

**O=C1CC(c2ccccc2)CO1**

ion formed	atom	deprotonation enthalpy (kJ/mol)
O=C1[CH-]C(c2ccccc2)CO1	C	1518

**C=CC(C)NC=C[N+](=O)[O-]**

ion formed	atom	deprotonation enthalpy (kJ/mol)
C=CC(C)[N-]C=C[N+](=O)[O-]	N	1429

**NC(=O)COCCO**

ion formed	atom	deprotonation enthalpy (kJ/mol)
[NH-]C(=O)COCCO	N	1458
NC(=O)[CH-]OCCO	C	1525